# Reaction energies (calculated, isolated molecules, 298.15 K, machine-learned potential, ±0.7 kcal/mol)

{"reaction": "Nc1ncc(F)cn1 + chlorine, ClCl → Nc1ncc(F)c(Cl)n1 + hydrogen chloride, Cl", "type": "chlorination of the aromatic ring", "heat_of_reaction_kcal_per_mol": -29.2}
{"reaction": "Nc1ncc(F)cn1 + nitric acid, O[N+](=O)[O-] → Nc1ncc(F)c([N+](=O)[O-])n1 + water, O", "type": "nitration of the aromatic ring with nitric acid", "heat_of_reaction_kcal_per_mol": -22.1}
{"reaction": "O=C(O)c1cnc(Br)nc1 + methanol, CO → COC(=O)c1cnc(Br)nc1 + water, O", "type": "esterification with methanol", "heat_of_reaction_kcal_per_mol": -5.5}
{"reaction": "O=C(O)c1cnc(Br)nc1 + hydrogen chloride, Cl → O=C(O)c1cnc(Cl)nc1 + hydrogen bromide, Br", "type": "exchange of bromine for chlorine", "heat_of_reaction_kcal_per_mol": 0.1}
{"reaction": "O=C(O)c1cnc(Br)nc1 + chlorine, ClCl → O=C(O)c1cnc(Br)nc1Cl + hydrogen chloride, Cl", "type": "chlorination of the aromatic ring", "heat_of_reaction_kcal_per_mol": -25.4}
{"reaction": "O=C(O)c1cnc(Br)nc1 + methylamine, CN → CNC(=O)c1cnc(Br)nc1 + water, O", "type": "condensation of the acid with methylamine", "heat_of_reaction_kcal_per_mol": -6.3}
{"reaction": "O=C(O)c1cnc(C(=O)O)nc1 → O=C(O)c1cncnc1 + carbon dioxide, O=C=O", "type": "loss of carbon dioxide", "heat_of_reaction_kcal_per_mol": -9.4}
{"reaction": "O=C(O)c1cnc(C(=O)O)nc1 + methanol, CO → COC(=O)c1ncc(C(=O)O)cn1 + water, O", "type": "esterification with methanol", "heat_of_reaction_kcal_per_mol": -3.3}
{"reaction": "O=C(O)c1cnc(C(=O)O)nc1 + methane, C → Cc1ncc(C(=O)O)cn1 + formic acid, O=CO", "type": "exchange of groups with methane", "heat_of_reaction_kcal_per_mol": 0.7}
{"reaction": "O=C(O)c1cnc(C(=O)O)nc1 + methylamine, CN → CNC(=O)c1cnc(C(=O)O)nc1 + water, O", "type": "condensation of the acid with methylamine", "heat_of_reaction_kcal_per_mol": -7.0}